**Electron affinities of radicals, calculated (isolated molecules, 298.15 K, ±0.02 eV)**

{"radical": "N#C[CH]C(O)COS(=O)(=O)O", "anion": "N#C[CH-]C(O)COS(=O)(=O)O", "electron_affinity_ev": 2.980}
{"radical": "N#CCC(O)COS([O])(=O)=O", "anion": "N#CCC(O)COS(=O)(=O)[O-]", "electron_affinity_ev": 5.374}